Bond dissociation enthalpies, computed (gas phase, 298.15 K, ±1.9 kJ/mol)

CCCCCC(C)(C)C:

| bond | radicals formed | bond dissociation enthalpy (kJ/mol) |
| --- | --- | --- |
| C-C | [CH2]CCCC + tert-butyl radical (C[C](C)C) | 359 |
| C-C | CCCCC[C](C)C + methyl radical ([CH3]) | 363 |
| C-C | [CH2]CC + [CH2]CC(C)(C)C | 369 |
| C-C | ethyl radical ([CH2]C) + [CH2]CCC(C)(C)C | 370 |
| C-C | [CH2]CCC + [CH2]C(C)(C)C | 371 |
| C-C | methyl radical ([CH3]) + [CH2]CCCC(C)(C)C | 374 |
| C-H | CCC[CH]CC(C)(C)C + hydrogen atom ([H]) | 411 |
| C-H | C[CH]CCCC(C)(C)C + hydrogen atom ([H]) | 413 |
| C-H | CC[CH]CCC(C)(C)C + hydrogen atom ([H]) | 414 |
| C-H | CCCC[CH]C(C)(C)C + hydrogen atom ([H]) | 416 |
| C-H | [CH2]CCCCC(C)(C)C + hydrogen atom ([H]) | 424 |
| C-H | [CH2]C(C)(C)CCCCC + hydrogen atom ([H]) | 427 |

CCCCCC(F)(F)F:

| bond | radicals formed | bond dissociation enthalpy (kJ/mol) |
| --- | --- | --- |
| C-C | ethyl radical ([CH2]C) + [CH2]CCC(F)(F)F | 372 |
| C-C | methyl radical ([CH3]) + [CH2]CCCC(F)(F)F | 375 |
| C-C | [CH2]CC + [CH2]CC(F)(F)F | 377 |
| C-C | [CH2]CCC + [CH2]C(F)(F)F | 390 |
| C-H | C[CH]CCCC(F)(F)F + hydrogen atom ([H]) | 414 |
| C-H | CC[CH]CCC(F)(F)F + hydrogen atom ([H]) | 415 |
| C-H | CCC[CH]CC(F)(F)F + hydrogen atom ([H]) | 417 |
| C-H | [CH2]CCCCC(F)(F)F + hydrogen atom ([H]) | 425 |
| C-C | [CH2]CCCC + F[C](F)F | 426 |
| C-H | CCCC[CH]C(F)(F)F + hydrogen atom ([H]) | 427 |
| C-F | CCCCC[C](F)F + fluorine atom ([F]) | 535 |

CCCCCC1CC1:

| bond | radicals formed | bond dissociation enthalpy (kJ/mol) |
| --- | --- | --- |
| C-C | [CH2]CCC + [CH2]C1CC1 | 360 |
| C-C | ethyl radical ([CH2]C) + [CH2]CCC1CC1 | 370 |
| C-C | [CH2]CC + [CH2]CC1CC1 | 372 |
| C-C | methyl radical ([CH3]) + [CH2]CCCC1CC1 | 374 |
| C-H | CCCC[CH]C1CC1 + hydrogen atom ([H]) | 406 |
| C-C | [CH2]CCCC + [CH]1CC1 | 411 |
| C-H | C[CH]CCCC1CC1 + hydrogen atom ([H]) | 413 |
| C-H | CC[CH]CCC1CC1 + hydrogen atom ([H]) | 414 |
| C-H | CCC[CH]CC1CC1 + hydrogen atom ([H]) | 415 |
| C-H | [CH2]CCCCC1CC1 + hydrogen atom ([H]) | 424 |
| C-H | CCCCC[C]1CC1 + hydrogen atom ([H]) | 444 |
| C-H | CCCCCC1[CH]C1 + hydrogen atom ([H]) | 455 |

CCCCCCC:

| bond | radicals formed | bond dissociation enthalpy (kJ/mol) |
| --- | --- | --- |
| C-C | ethyl radical ([CH2]C) + [CH2]CCCC | 370 |
| C-C | [CH2]CC + [CH2]CCC | 371 |
| C-C | methyl radical ([CH3]) + [CH2]CCCCC | 374 |
| C-H | C[CH]CCCCC + hydrogen atom ([H]) | 413 |
| C-H | CCC[CH]CCC + hydrogen atom ([H]) | 414 |
| C-H | CC[CH]CCCC + hydrogen atom ([H]) | 414 |
| C-H | [CH2]CCCCCC + hydrogen atom ([H]) | 425 |

CCCCCCCl:

| bond | radicals formed | bond dissociation enthalpy (kJ/mol) |
| --- | --- | --- |
| C-Cl | [CH2]CCCCC + chlorine atom ([Cl]) | 356 |
| C-C | ethyl radical ([CH2]C) + [CH2]CCCCl | 370 |
| C-C | [CH2]CCCC + [CH2]Cl | 371 |
| C-C | [CH2]CCC + [CH2]CCl | 372 |
| C-C | [CH2]CC + [CH2]CCCl | 373 |
| C-C | methyl radical ([CH3]) + [CH2]CCCCCl | 374 |
| C-H | CCCCC[CH]Cl + hydrogen atom ([H]) | 408 |
| C-H | CCCC[CH]CCl + hydrogen atom ([H]) | 410 |
| C-H | C[CH]CCCCCl + hydrogen atom ([H]) | 413 |
| C-H | CC[CH]CCCCl + hydrogen atom ([H]) | 414 |
| C-H | CCC[CH]CCCl + hydrogen atom ([H]) | 415 |
| C-H | [CH2]CCCCCCl + hydrogen atom ([H]) | 425 |

CCCCCCN:

| bond | radicals formed | bond dissociation enthalpy (kJ/mol) |
| --- | --- | --- |
| C-C | [CH2]CCCC + [CH2]N | 341 |
| C-N | [CH2]CCCCC + amino radical ([NH2]) | 356 |
| C-C | ethyl radical ([CH2]C) + [CH2]CCCN | 370 |
| C-C | [CH2]CC + [CH2]CCN | 370 |
| C-C | [CH2]CCC + [CH2]CN | 371 |
| C-C | methyl radical ([CH3]) + [CH2]CCCCN | 373 |
| C-H | CCCCC[CH]N + hydrogen atom ([H]) | 385 |
| C-H | CCC[CH]CCN + hydrogen atom ([H]) | 413 |
| C-H | C[CH]CCCCN + hydrogen atom ([H]) | 413 |
| C-H | CC[CH]CCCN + hydrogen atom ([H]) | 414 |
| N-H | CCCCCC[NH] + hydrogen atom ([H]) | 415 |
| C-H | CCCC[CH]CN + hydrogen atom ([H]) | 415 |
| C-H | [CH2]CCCCCN + hydrogen atom ([H]) | 425 |

CCCCCNC(C)=O:

| bond | radicals formed | bond dissociation enthalpy (kJ/mol) |
| --- | --- | --- |
| C-C | [CH2]CCC + [CH2]NC(C)=O | 347 |
| C-C | CCCCCN[C]=O + methyl radical ([CH3]) | 368 |
| C-C | ethyl radical ([CH2]C) + [CH2]CCNC(C)=O | 370 |
| C-C | methyl radical ([CH3]) + [CH2]CCCNC(C)=O | 373 |
| C-C | [CH2]CC + [CH2]CNC(C)=O | 375 |
| C-H | CCCC[CH]NC(C)=O + hydrogen atom ([H]) | 391 |
| C-N | [CH2]CCCC + CC([NH])=O | 400 |
| C-N | CCCCC[NH] + acetyl radical (C[C]=O) | 403 |
| C-H | [CH2]C(=O)NCCCCC + hydrogen atom ([H]) | 412 |
| C-H | C[CH]CCCNC(C)=O + hydrogen atom ([H]) | 413 |
| C-H | CCC[CH]CNC(C)=O + hydrogen atom ([H]) | 413 |
| C-H | CC[CH]CCNC(C)=O + hydrogen atom ([H]) | 415 |
| C-H | [CH2]CCCCNC(C)=O + hydrogen atom ([H]) | 424 |
| N-H | CCCCC[N]C(C)=O + hydrogen atom ([H]) | 449 |

CCCCCOC:

| bond | radicals formed | bond dissociation enthalpy (kJ/mol) |
| --- | --- | --- |
| C-O | CCCCC[O] + methyl radical ([CH3]) | 350 |
| C-O | [CH2]CCCC + methoxy radical (C[O]) | 359 |
| C-C | [CH2]CCC + [CH2]OC | 361 |
| C-C | ethyl radical ([CH2]C) + [CH2]CCOC | 371 |
| C-C | methyl radical ([CH3]) + [CH2]CCCOC | 374 |
| C-C | [CH2]CC + [CH2]COC | 375 |
| C-H | CCCC[CH]OC + hydrogen atom ([H]) | 398 |
| C-H | [CH2]OCCCCC + hydrogen atom ([H]) | 402 |
| C-H | C[CH]CCCOC + hydrogen atom ([H]) | 414 |
| C-H | CC[CH]CCOC + hydrogen atom ([H]) | 415 |
| C-H | CCC[CH]COC + hydrogen atom ([H]) | 418 |
| C-H | [CH2]CCCCOC + hydrogen atom ([H]) | 424 |